# Geometry, computed (gas phase, Å, at the energy minimum)

## CC(C)OB(O)c1c(Br)csc1[N+](=O)[O-], C7H9BBrNO4S

Rotational constants (GHz): 0.415, 0.375, 0.217

24
C7H9BBrNO4S
H -3.9526 -1.0067 -0.7412
C 1.5599 0.7509 -0.3406
O -0.8063 -0.0346 -0.2566
H 3.4161 3.2364 -1.6987
C -1.9781 -1.6153 1.1222
H -2.1949 -0.8312 1.8470
H -1.5999 -1.7948 -0.9822
H 1.7538 -1.8261 -0.8071
C -3.1201 -0.3055 -0.7026
C -1.8608 -1.0165 -0.2635
O 2.6040 1.0915 3.0365
C 2.9357 2.5165 -1.0581
O 1.2318 -0.3654 2.1781
Br 1.4184 1.3389 -3.1765
C 2.1939 1.1638 0.7987
S 3.2841 2.4693 0.6138
N 1.9950 0.5896 2.1014
H -1.0507 -2.1068 1.4098
O 0.8114 -1.6900 -0.7120
B 0.4756 -0.4027 -0.4170
H -2.7842 -2.3479 1.1481
C 2.0210 1.5633 -1.4128
H -3.3651 0.4882 0.0023
H -2.9883 0.1350 -1.6888

## CC(C)OB(O)c1ncc(SC[C@H](O)Br)cn1, C9H14BBrN2O3S

Rotational constants (GHz): 0.573, 0.115, 0.104

31
C9H14BBrN2O3S
O -0.7362 -3.5740 4.5663
C -0.0663 0.7098 0.2227
H -2.1145 2.0505 -0.0009
C 1.2518 -3.0248 3.4300
C -0.5147 2.0210 -3.3984
H -1.0095 0.3067 3.3231
C -0.0332 1.2312 -4.5943
N 1.0913 0.0327 0.1550
C 0.7846 -0.5131 2.4619
C -0.3979 0.2173 2.4336
Br -0.1170 -5.3157 2.4746
H 1.0547 3.4845 -3.4163
H -0.3930 3.9594 -4.3171
S 1.3432 -1.2875 3.9459
H 2.4541 -1.0857 1.2217
H -0.7539 -2.9323 2.6049
C -0.0345 3.4573 -3.4190
H -0.4073 1.6770 -5.5151
H -1.6048 2.0023 -3.3508
B -0.6501 1.4483 -1.0572
C 1.5087 -0.5569 1.2703
H -1.6650 -3.8033 4.4827
O -1.8139 2.1364 -0.9129
C -0.1695 -3.5151 3.3142
H -0.3802 0.2016 -4.5383
O 0.0027 1.3671 -2.2283
H 1.7661 -3.5982 4.1998
N -0.8215 0.8318 1.3297
H 1.7750 -3.1544 2.4867
H 1.0556 1.2275 -4.6240
H -0.4049 3.9987 -2.5506

## CC(C)OB(O)c1nccc(OC(F)(F)F)c1CO, C10H13BF3NO4

Rotational constants (GHz): 0.860, 0.175, 0.156

32
C10H13BF3NO4
H -0.9852 2.5645 0.6207
H -2.3891 -1.3014 -3.1180
H -3.3499 -1.6352 -0.8626
F 2.9152 4.4609 1.1320
N 2.1771 -0.4221 -0.4429
O 0.5035 -2.2875 -1.3169
C 3.1426 0.3921 -0.0391
H -1.2745 -3.8451 -0.5773
C -0.8613 1.4917 0.7816
B -0.0977 -1.2100 -0.7516
C -2.2217 -3.3679 -0.3375
O -1.4397 -1.0828 -0.6566
H 3.7453 2.2075 0.9271
H 1.4590 -2.1306 -1.2664
C 0.5524 1.1013 0.4618
H -1.5435 0.9462 0.1374
C 1.5981 1.9308 0.8742
F 1.4468 4.8995 2.6385
O 1.1999 3.0872 1.5151
H -2.2617 -3.1772 0.7338
H -1.3568 -2.7235 -2.8911
H -3.1173 -2.9008 -2.9420
C 2.1109 3.9251 2.0515
C 0.8885 -0.0825 -0.2007
O -1.0841 1.1658 2.1526
C -2.3816 -2.0726 -1.1085
F 2.8819 3.3295 2.9573
C 2.9155 1.5905 0.6264
H -3.0329 -4.0479 -0.5963
H -1.9972 1.3725 2.3595
H 4.1576 0.0825 -0.2511
C -2.2999 -2.2608 -2.6107

## CC(C)OB(O)c1ncccc1CCO, C10H16BNO3

Rotational constants (GHz): 0.819, 0.441, 0.307

31
C10H16BNO3
C 1.8104 3.7173 0.2417
H 0.2889 -2.7239 -1.4553
C 2.3017 3.0500 -0.8733
C -0.6540 1.1317 1.4908
C 0.8352 3.0948 1.0042
H -1.8730 -3.1089 -2.6382
H 2.1837 4.6980 0.4985
H -1.3705 -1.2631 2.3565
H 0.4249 3.5858 1.8776
C -0.6404 -2.2967 -1.0759
H -2.5449 -1.6752 -1.8473
C -0.0050 0.0981 2.4089
C 0.3723 1.8301 0.6453
H -1.1982 1.8578 2.0953
H 0.5431 0.5954 3.2083
O -0.9655 -0.7274 3.0424
O 1.2332 -0.5809 -2.2137
H -2.1102 -2.7153 0.4301
H 3.0623 3.4998 -1.4980
H -1.4093 -4.1551 -0.3124
H 0.7047 -0.5031 1.8366
H -1.3711 0.6164 0.8551
N 1.8766 1.8426 -1.2353
H -1.2058 -1.5132 -2.9992
B 0.5708 -0.1979 -1.0933
H -0.4664 -3.2269 0.8605
C -1.6273 -2.1360 -2.2132
H 1.8399 0.1393 -2.4406
O -0.3475 -1.0083 -0.5086
C -1.1863 -3.1514 0.0466
C 0.9276 1.2262 -0.4942

## CC(C)OB(O)c1nccnc1C(N)=O, C8H12BN3O3

Rotational constants (GHz): 0.780, 0.507, 0.416

27
C8H12BN3O3
H 1.4502 1.9933 2.7392
C 2.2753 2.1736 0.1022
O -0.3270 0.6647 -2.1933
H 3.2773 1.7574 0.2023
C 1.2560 1.2531 0.7363
H -0.6006 -2.3071 -3.2085
H -2.1841 2.7142 -0.0243
C -1.3789 -3.1438 0.1798
N -0.4391 -1.3203 -3.3000
H -1.8053 -2.8758 2.2725
H 1.2753 0.2902 0.2179
O -2.2905 1.7611 -0.0664
O -0.0303 1.8496 0.5554
N -1.0594 -2.5710 -0.9783
N -1.4649 -1.0630 1.3504
C -0.9467 -1.2424 -0.9556
B -1.1096 1.1290 0.1689
H -1.4828 -4.2202 0.1905
C -0.5434 -0.5384 -2.2124
H 0.7317 0.3802 2.6331
H 2.0516 2.3082 -0.9540
C -1.1625 -0.4627 0.1835
H 2.2515 3.1462 0.5928
C -1.5654 -2.3915 1.3351
H -0.1453 -0.9151 -4.1683
H 2.4736 0.5927 2.3846
C 1.4932 1.0381 2.2166

## CC(C)OB(O)c1ncno1, C5H9BN2O3

Rotational constants (GHz): 1.865, 0.755, 0.589

20
C5H9BN2O3
C -2.4780 -2.6846 -0.3254
N -1.3723 -2.7820 -1.0045
O -0.6608 -1.6446 -0.6162
B -1.0182 0.3857 0.9692
N -2.5648 -1.5802 0.4811
H 1.8440 0.9065 -2.0568
C 2.4963 1.1761 0.6204
H 2.4460 2.2623 0.6806
H 0.9329 2.2642 -1.3762
H 2.6210 0.7788 1.6254
H 0.0983 0.7729 -1.8436
C 1.0110 1.1781 -1.4097
C 1.2353 0.6351 -0.0145
H 3.3640 0.8979 0.0241
O 0.1430 1.0373 0.8272
H -2.7415 0.3522 1.8199
H -3.2496 -3.4294 -0.4090
O -1.9588 0.9094 1.7890
H 1.2784 -0.4536 -0.0451
C -1.4262 -0.9820 0.2639